# Bond dissociation enthalpy by substituent (calculated, isolated molecules, 298.15 K, ±3 kJ/mol)

substituent,molecule,product,bond dissociation enthalpy (kJ/mol)
ethynyl,C#Cc1ccc2ccc(C3CC3)nc2c1,C#Cc1[c]c2nc(C3CC3)ccc2cc1 + [H],486
H,c1ccc2nc(C3CC3)ccc2c1,[c]1cccc2ccc(C3CC3)nc12 + [H],480
hydroxy,Oc1ccc2ccc(C3CC3)nc2c1,Oc1[c]c2nc(C3CC3)ccc2cc1 + [H],484
nitro,O=[N+]([O-])c1ccc2ccc(C3CC3)nc2c1,O=[N+]([O-])c1[c]c2nc(C3CC3)ccc2cc1 + [H],492
carbamoyl,NC(=O)c1ccc2ccc(C3CC3)nc2c1,NC(=O)c1[c]c2nc(C3CC3)ccc2cc1 + [H],472
bromo,Brc1ccc2ccc(C3CC3)nc2c1,Brc1[c]c2nc(C3CC3)ccc2cc1 + [H],485
carboxy,O=C(O)c1ccc2ccc(C3CC3)nc2c1,O=C(O)c1[c]c2nc(C3CC3)ccc2cc1 + [H],485
isopropyl,CC(C)c1ccc2ccc(C3CC3)nc2c1,CC(C)c1[c]c2nc(C3CC3)ccc2cc1 + [H],479
acetoxy,CC(=O)Oc1ccc2ccc(C3CC3)nc2c1,CC(=O)Oc1[c]c2nc(C3CC3)ccc2cc1 + [H],489
amino,Nc1ccc2ccc(C3CC3)nc2c1,Nc1[c]c2nc(C3CC3)ccc2cc1 + [H],484
aminomethyl,NCc1ccc2ccc(C3CC3)nc2c1,NCc1[c]c2nc(C3CC3)ccc2cc1 + [H],480
methyl,Cc1ccc2ccc(C3CC3)nc2c1,Cc1[c]c2nc(C3CC3)ccc2cc1 + [H],480
acetamido,CC(=O)Nc1ccc2ccc(C3CC3)nc2c1,CC(=O)Nc1[c]c2nc(C3CC3)ccc2cc1 + [H],482
methoxy,COc1ccc2ccc(C3CC3)nc2c1,COc1[c]c2nc(C3CC3)ccc2cc1 + [H],482
dimethylamino,CN(C)c1ccc2ccc(C3CC3)nc2c1,CN(C)c1[c]c2nc(C3CC3)ccc2cc1 + [H],476
vinyl,C=Cc1ccc2ccc(C3CC3)nc2c1,C=Cc1[c]c2nc(C3CC3)ccc2cc1 + [H],482
tert-butyl,CC(C)(C)c1ccc2ccc(C3CC3)nc2c1,CC(C)(C)c1[c]c2nc(C3CC3)ccc2cc1 + [H],475
cyano,N#Cc1ccc2ccc(C3CC3)nc2c1,N#Cc1[c]c2nc(C3CC3)ccc2cc1 + [H],488
hydroxymethyl,OCc1ccc2ccc(C3CC3)nc2c1,OCc1[c]c2nc(C3CC3)ccc2cc1 + [H],480
fluoro,Fc1ccc2ccc(C3CC3)nc2c1,Fc1[c]c2nc(C3CC3)ccc2cc1 + [H],492
ethyl,CCc1ccc2ccc(C3CC3)nc2c1,CCc1[c]c2nc(C3CC3)ccc2cc1 + [H],480
formyl,O=Cc1ccc2ccc(C3CC3)nc2c1,O=Cc1[c]c2nc(C3CC3)ccc2cc1 + [H],483
trifluoromethyl,FC(F)(F)c1ccc2ccc(C3CC3)nc2c1,FC(F)(F)c1[c]c2nc(C3CC3)ccc2cc1 + [H],487
methylsulfonyl,CS(=O)(=O)c1ccc2ccc(C3CC3)nc2c1,CS(=O)(=O)c1[c]c2nc(C3CC3)ccc2cc1 + [H],487
methylthio,CSc1ccc2ccc(C3CC3)nc2c1,CSc1[c]c2nc(C3CC3)ccc2cc1 + [H],479
methoxycarbonyl,COC(=O)c1ccc2ccc(C3CC3)nc2c1,COC(=O)c1[c]c2nc(C3CC3)ccc2cc1 + [H],484
chloro,Clc1ccc2ccc(C3CC3)nc2c1,Clc1[c]c2nc(C3CC3)ccc2cc1 + [H],488
acetyl,CC(=O)c1ccc2ccc(C3CC3)nc2c1,CC(=O)c1[c]c2nc(C3CC3)ccc2cc1 + [H],477
cyclopropyl,c1cc2ccc(C3CC3)nc2cc1C1CC1,[c]1c(C2CC2)ccc2ccc(C3CC3)nc12 + [H],478
mercapto,Sc1ccc2ccc(C3CC3)nc2c1,Sc1[c]c2nc(C3CC3)ccc2cc1 + [H],481